## Geometry, calculated (isolated molecules, Å, at the energy minimum)

### CCOc1cc(N(c2nc[nH]n2)C(C)C)c(C(=O)O)s1, C12H16N4O3S

Rotational constants (GHz): 0.424, 0.220, 0.190

36
CCOc1cc(N(c2nc[nH]n2)C(C)C)c(C(=O)O)s1 C12H16N4O3S
C -1.662 -3.968 -3.566
C -2.039 -2.904 -2.570
O -0.828 -2.310 -2.094
C -0.959 -1.311 -1.209
C 0.094 -0.629 -0.662
C -0.354 0.370 0.237
N 0.496 1.235 0.995
C 1.259 2.120 0.235
N 2.304 2.813 0.768
C 2.678 3.578 -0.239
N 1.905 3.351 -1.305
N 0.976 2.401 -1.027
C 1.202 0.631 2.162
C 0.203 -0.050 3.079
C 2.315 -0.322 1.749
C -1.722 0.436 0.348
C -2.580 1.354 1.117
O -3.781 1.261 1.126
O -1.939 2.311 1.802
S -2.493 -0.745 -0.638
H -1.116 -3.533 -4.400
H -1.039 -4.727 -3.098
H -2.562 -4.445 -3.950
H -2.658 -2.129 -3.029
H -2.584 -3.326 -1.721
H 1.123 -0.820 -0.919
H 3.488 4.286 -0.230
H 1.935 3.769 -2.216
H 1.644 1.481 2.677
H -0.581 0.633 3.401
H -0.263 -0.905 2.588
H 0.725 -0.413 3.963
H 2.997 0.150 1.043
H 2.889 -0.609 2.629
H 1.907 -1.229 1.304
H -0.979 2.192 1.653

### Clc1ccc([C@@H]2N[C@H]2Cc2ccccc2)cc1, C15H14ClN

Rotational constants (GHz): 1.320, 0.156, 0.148

31
Clc1ccc([C@@H]2N[C@H]2Cc2ccccc2)cc1 C15H14ClN
Cl -5.063 -0.817 4.079
C -3.731 -0.501 3.017
C -2.862 -1.531 2.687
C -1.797 -1.266 1.834
C -1.596 0.010 1.311
C -0.474 0.260 0.374
N -0.118 1.667 0.111
C -0.703 0.864 -0.962
C 0.103 0.473 -2.186
C 1.526 0.094 -1.892
C 1.876 -1.231 -1.626
C 3.187 -1.574 -1.317
C 4.172 -0.592 -1.266
C 3.838 0.730 -1.532
C 2.524 1.068 -1.845
C -2.478 1.031 1.664
C -3.547 0.781 2.515
H -3.017 -2.518 3.094
H -1.113 -2.064 1.575
H 0.349 -0.442 0.441
H 0.888 1.723 -0.019
H -1.726 1.149 -1.183
H 0.089 1.314 -2.882
H -0.408 -0.357 -2.680
H 1.113 -1.999 -1.668
H 3.441 -2.606 -1.120
H 5.191 -0.858 -1.027
H 4.598 1.498 -1.503
H 2.272 2.098 -2.067
H -2.306 2.027 1.280
H -4.231 1.569 2.794

### CC(C)CC(=O)N(C)COC(F)(F)F, C8H14F3NO2

Rotational constants (GHz): 1.037, 0.346, 0.284

28
CC(C)CC(=O)N(C)COC(F)(F)F C8H14F3NO2
C -0.992 -0.982 3.018
C 0.257 -0.551 2.261
C 1.376 -1.570 2.444
C -0.075 -0.361 0.785
C 1.014 0.369 0.023
O 1.965 0.884 0.574
N 0.898 0.427 -1.357
C 1.857 1.268 -2.061
C -0.317 0.147 -2.012
O -1.168 1.331 -1.939
C -2.316 1.239 -2.615
F -2.126 1.061 -3.930
F -3.002 2.353 -2.444
F -3.072 0.211 -2.201
H -1.372 -1.931 2.633
H -0.773 -1.119 4.077
H -1.787 -0.242 2.930
H 0.598 0.409 2.651
H 1.067 -2.545 2.061
H 2.279 -1.260 1.923
H 1.617 -1.690 3.499
H -0.260 -1.337 0.328
H -0.999 0.215 0.676
H 1.816 1.025 -3.120
H 2.852 1.069 -1.677
H 1.637 2.326 -1.923
H -0.844 -0.677 -1.544
H -0.131 -0.069 -3.061

### COC(=O)c1ccc(F)nc1, C7H6FNO2

Rotational constants (GHz): 3.534, 0.583, 0.502

17
COC(=O)c1ccc(F)nc1 C7H6FNO2
C -0.319 -2.234 2.422
O 0.071 -1.578 1.209
C -0.431 -0.345 1.063
O -1.147 0.188 1.875
C -0.010 0.288 -0.211
C -0.462 1.577 -0.503
C -0.076 2.168 -1.688
C 0.752 1.419 -2.518
F 1.138 1.965 -3.668
N 1.197 0.212 -2.282
C 0.814 -0.350 -1.128
H 0.027 -1.669 3.283
H -1.400 -2.328 2.467
H 0.152 -3.209 2.387
H -1.103 2.084 0.203
H -0.386 3.159 -1.978
H 1.183 -1.346 -0.934

### CP(C)C[C@@](O)(C#N)Cc1ccccc1, C12H16NOP

Rotational constants (GHz): 0.826, 0.334, 0.308

31
CP(C)C[C@@](O)(C#N)Cc1ccccc1 C12H16NOP
C 2.408 1.142 1.852
P 0.692 1.444 2.420
C 0.594 0.217 3.778
C -0.274 0.509 1.144
C -0.810 1.410 0.027
O -1.607 2.449 0.557
C 0.330 2.000 -0.722
N 1.227 2.461 -1.289
C -1.727 0.655 -0.947
C -1.087 -0.523 -1.628
C -1.260 -1.811 -1.121
C -0.658 -2.905 -1.733
C 0.129 -2.721 -2.865
C 0.304 -1.442 -3.381
C -0.302 -0.351 -2.768
H 3.099 1.517 2.605
H 2.594 0.078 1.696
H 2.591 1.678 0.923
H 1.255 0.525 4.588
H 0.888 -0.779 3.442
H -0.422 0.178 4.167
H 0.313 -0.313 0.728
H -1.149 0.086 1.645
H -1.111 2.857 1.280
H -2.085 1.379 -1.679
H -2.585 0.335 -0.355
H -1.879 -1.959 -0.245
H -0.808 -3.897 -1.330
H 0.594 -3.569 -3.346
H 0.909 -1.292 -4.264
H -0.162 0.641 -3.177